Relaxed molecules, calculated positions (Å). Atoms in no particular order

atom	x (Å)	y (Å)	z (Å)
C1	-1.416	1.486	-1.090
S2	0.181	-1.556	1.487
C3	1.125	-2.112	0.056
O4	0.674	2.127	0.609
H5	-2.484	1.432	-1.262
N6	0.585	0.073	1.567
H7	-1.365	-0.216	0.122
H8	2.192	-2.005	0.237
C9	0.113	1.058	0.711
H10	0.885	-3.166	-0.075
N11	-1.045	0.736	0.046
H12	0.833	-1.560	-0.835
Cl13	-0.650	0.863	-2.614
H14	1.448	0.333	2.018
H15	-1.075	2.507	-0.977

Bonds of each atom but hydrogen, with their lengths:
C1: H5 1.083, N11 1.411, Cl13 1.816, H15 1.082
S2: C3 1.802, N6 1.680
C3: S2 1.802, H8 1.088, H10 1.089, H12 1.088
O4: C9 1.212
N6: S2 1.680, C9 1.388, H14 1.008
C9: O4 1.212, N6 1.388, N11 1.374
N11: C1 1.411, H7 1.007, C9 1.374
Cl13: C1 1.816

Double bond: O4=C9

SMILES: CSNC(=O)NCCl

Atoms in the order of the SMILES: C3, S2, N6, C9, O4, N11, C1, Cl13


atom	x (Å)	y (Å)	z (Å)
O1	1.998	-0.334	1.049
H2	1.839	0.480	-0.826
C3	-0.935	3.279	-0.166
Cl4	-2.514	4.596	1.585
C5	-1.109	2.338	2.056
H6	4.250	2.138	1.330
H7	0.336	2.220	-1.523
C8	0.278	1.262	0.395
H9	-1.978	-4.974	-1.169
C10	-1.446	3.312	1.125
C11	-1.365	-4.539	-1.962
C12	-0.249	1.313	1.682
O13	-0.695	-3.384	-1.511
C14	3.041	0.457	1.407
H15	-2.006	-4.313	-2.819
C16	-1.603	-2.385	-1.126
C17	3.369	1.660	0.934
H18	-1.520	-0.342	-0.352
H19	2.792	2.190	0.193
C20	-0.071	2.250	-0.520
H21	0.025	0.550	2.397
C22	0.437	-1.085	-0.515
H23	-2.270	-2.761	-0.339
H24	-1.515	2.387	3.055
H25	-2.243	-2.108	-1.976
H26	-1.206	4.050	-0.872
H27	-0.607	-5.256	-2.262
C28	-0.885	-1.176	-0.629
C29	1.176	0.127	-0.026
H30	1.059	-1.927	-0.791
H31	3.624	-0.029	2.176

Bonds of each atom but hydrogen, with their lengths:
O1: C14 1.357, C29 1.430
C3: C10 1.389, C20 1.389, H26 1.080
Cl4: C10 1.732
C5: C10 1.389, C12 1.389, H24 1.079
C8: C12 1.392, C20 1.391, C29 1.507
C10: C3 1.389, Cl4 1.732, C5 1.389
C11: H9 1.093, O13 1.409, H15 1.094, H27 1.086
C12: C5 1.389, C8 1.392, H21 1.081
O13: C11 1.409, C16 1.404
C14: O1 1.357, C17 1.334, H31 1.080
C16: O13 1.404, H23 1.098, H25 1.099, C28 1.491
C17: H6 1.078, C14 1.334, H19 1.078
C20: C3 1.389, H7 1.083, C8 1.391
C22: C28 1.330, C29 1.501, H30 1.083
C28: C16 1.491, H18 1.084, C22 1.330
C29: O1 1.430, H2 1.097, C8 1.507, C22 1.501

Double bonds: C14=C17, C22=C28
Aromatic bonds: C3:C10, C3:C20, C5:C10, C5:C12, C8:C12, C8:C20

C29 [C@@H]: H2, C22, C8 clockwise seen from O1
C22=C28 E: C29 and C16 on opposite sides

SMILES: C=CO[C@@H](/C=C/COC)c1ccc(Cl)cc1

Atoms in the order of the SMILES: C17, C14, O1, C29, C22, C28, C16, O13, C11, C8, C20, C3, C10, Cl4, C5, C12


atom	x (Å)	y (Å)	z (Å)
H1	-3.932	3.914	-0.586
C2	2.617	-3.514	1.603
N3	1.643	-2.221	3.660
H4	-3.844	1.896	-2.015
H5	1.574	-1.693	-2.047
H6	-0.122	2.850	1.091
O7	0.192	0.720	-0.250
H8	3.701	-3.578	1.721
C9	1.240	-1.182	-1.154
C10	2.270	-2.874	0.288
H11	0.333	0.373	-2.293
H12	-1.924	0.352	-1.873
C13	-0.944	2.662	0.418
C14	-1.945	1.249	-1.272
H15	1.171	-1.239	1.015
H16	-2.071	4.387	0.983
C17	1.551	-1.756	0.141
H18	2.243	-4.539	1.636
C19	-3.083	3.249	-0.533
C20	-0.903	1.537	-0.399
H21	2.656	-3.389	-0.585
C22	0.565	-0.039	-1.320
C23	-3.031	2.119	-1.338
C24	2.077	-2.798	2.758
C25	-2.037	3.513	0.348

Bonds of each atom but hydrogen, with their lengths:
C2: H8 1.092, C10 1.503, H18 1.092, C24 1.462
N3: C24 1.155
O7: C20 1.374, C22 1.364
C9: H5 1.082, C17 1.450, C22 1.338
C10: C2 1.503, C17 1.337, H21 1.085
C13: H6 1.079, C20 1.391, C25 1.387
C14: H12 1.080, C20 1.390, C23 1.393
C17: C9 1.450, C10 1.337, H15 1.084
C19: H1 1.080, C23 1.388, C25 1.393
C20: O7 1.374, C13 1.391, C14 1.390
C22: O7 1.364, C9 1.338, H11 1.082
C23: H4 1.081, C14 1.393, C19 1.388
C24: C2 1.462, N3 1.155
C25: C13 1.387, H16 1.081, C19 1.393

Double bonds: C9=C22, C10=C17
Triple bond: N3#C24
Aromatic bonds: C13:C20, C13:C25, C14:C20, C14:C23, C19:C23, C19:C25

C10=C17 E: C2 and C9 on opposite sides
C9=C22 Z: C17 and O7 on the same side

SMILES: N#CC/C=C/C=C\Oc1ccccc1

Atoms in the order of the SMILES: N3, C24, C2, C10, C17, C9, C22, O7, C20, C13, C25, C19, C23, C14